## Computed isomers of C8H12S (isolated molecules, 298.15 K, machine-learned potential, ±0.4 kcal/mol)

isomer: enthalpy above the lowest of these (kcal/mol)
- C=C/C=C/[C@@H]1C[C@@H]1SC: 46.0
- C=C(C)C(=C)/C=C/SC: 37.5
- CSC1=C[C@@H]1C1CCC1: 76.2
- CSC=C=CCC1CC1: 61.0
- C=CCC=C=CCSC: 56.0
- Cc1ccc(C(C)C)s1: 0.0
- C#CC[C@@H]1CC[C@@H](S)C1: 40.1
- CCCCc1cccs1: 3.5